# Computed enthalpies of isomers (isolated molecules, 298.15 K)

## C13H14N2O (±0.03 eV)

isomer: enthalpy above the lowest of these (eV)
N#CC[C@H]1CC[C@H](c2ccc(N)cc2)C1=O: 0.024
OCCc1nccc(Cc2ccccc2)n1: 0.000
CC(=O)Cc1cc(Cc2ccccc2)[nH]n1: 0.347
COc1ccccc1CNc1cccnc1: 0.769

## C6H7FO4 (±0.009 eV)

COC(=O)[C@H]1C[C@H](F)C(=O)O1: 0.000
COC(=O)[C@H]1C[C@@H](F)C(=O)O1: 0.034

## C12H11NO3S (±0.03 eV)

COC(=O)CC(=O)SCc1ccc(C#N)cc1: 0.000
CC(=O)c1ccc2ccc(S(C)(=O)=O)cc2n1: 0.089
COc1ccc(N(C(=O)O)c2cccs2)cc1: 0.156

## C8H14N2O3 (±0.01 eV)

CC(=O)N[C@H]1CCC[C@@H](C(=O)O)N1: 0.000
CC(=O)N[C@H]1CCC[C@H](C(=O)O)N1: 0.122

## C20H23NO2 (±0.04 eV)

C(#C[C@H](Oc1ccc[nH]1)c1ccccc1)[C@H]1CCCCCCO1: 4.061
O=C(N[C@H]1CCC[C@H]2CCCO[C@@H]21)c1ccc2ccccc2c1: 0.000
O[C@H](c1cnccc1CC1CCCCC1)c1cccc2c1CO2: 2.409
C=Cc1cccc(C#C[C@H]2CC[C@H]([N+](=O)[O-])[C@H]3CCC[C@@H]3C2)c1: 5.305

## C4H7NO2 (±0.007 eV)

NC(=O)C/C=C\O: 0.000
NC(=O)C/C=C/O: 0.212